Enthalpies of isomers (calculated, gas phase, 298.15 K, machine-learned potential, ±0.8 kcal/mol)

C10H12F3NO2:

{"isomer": "N[C@](O)(CCO)c1ccc(C(F)(F)F)cc1", "enthalpy_above_the_lowest_of_these_kcal_per_mol": 0.0}
{"isomer": "CO[C@](O)(Cc1ccc(N)cc1)C(F)(F)F", "enthalpy_above_the_lowest_of_these_kcal_per_mol": 6.1}
{"isomer": "COc1ccc(C[C@H](N)OC(F)(F)F)cc1", "enthalpy_above_the_lowest_of_these_kcal_per_mol": 7.6}
{"isomer": "COc1ccc([C@](N)(O)CC(F)(F)F)cc1", "enthalpy_above_the_lowest_of_these_kcal_per_mol": 7.8}
{"isomer": "COc1ccc([C@H](N)COC(F)(F)F)cc1", "enthalpy_above_the_lowest_of_these_kcal_per_mol": 14.2}

C11H18N6O3S:

{"isomer": "NC[C@H]1N[C@@H]2C[C@H](C(N)=O)CC[C@]2(Sc2nc(O)n[nH]2)O1", "enthalpy_above_the_lowest_of_these_kcal_per_mol": 0.0}
{"isomer": "CC(=O)NC(=O)c1c(N(C)C)nnn1[C@H](CS)NC(C)=O", "enthalpy_above_the_lowest_of_these_kcal_per_mol": 12.8}
{"isomer": "CC(C)OC(=O)C1(S[C@H](C(N)=O)c2nnnn2CN)CC1", "enthalpy_above_the_lowest_of_these_kcal_per_mol": 34.0}
{"isomer": "Cc1n[nH]nc1[C@H](N[C@H]1CC[C@@H](S)[C@H]([N+](=O)[O-])C1)C(N)=O", "enthalpy_above_the_lowest_of_these_kcal_per_mol": 67.7}